Effects of one substituent (calculated, isolated molecules, 298.15 K, ±2 kJ/mol):

Bond dissociation enthalpy:

| substituent | molecule | product | bond dissociation enthalpy (kJ/mol) |
| --- | --- | --- | --- |
| dimethylamino | CN(C)c1ccc(CO)[nH]1 | CN(C)c1c[c]c(CO)[nH]1 + [H] | 497 |
| amino | Nc1ccc(CO)[nH]1 | Nc1c[c]c(CO)[nH]1 + [H] | 498 |
| methoxy | COc1ccc(CO)[nH]1 | COc1c[c]c(CO)[nH]1 + [H] | 498 |
| tert-butyl | CC(C)(C)c1ccc(CO)[nH]1 | CC(C)(C)c1c[c]c(CO)[nH]1 + [H] | 498 |
| ethyl | CCc1ccc(CO)[nH]1 | CCc1c[c]c(CO)[nH]1 + [H] | 499 |
| methyl | Cc1ccc(CO)[nH]1 | Cc1c[c]c(CO)[nH]1 + [H] | 499 |
| mercapto | OCc1ccc(S)[nH]1 | OCc1[c]cc(S)[nH]1 + [H] | 499 |
| H | OCc1ccc[nH]1 | OCc1[c]cc[nH]1 + [H] | 499 |
| fluoro | OCc1ccc(F)[nH]1 | OCc1[c]cc(F)[nH]1 + [H] | 500 |
| chloro | OCc1ccc(Cl)[nH]1 | OCc1[c]cc(Cl)[nH]1 + [H] | 500 |
| acetamido | CC(=O)Nc1ccc(CO)[nH]1 | CC(=O)Nc1c[c]c(CO)[nH]1 + [H] | 500 |
| 4-(trifluoromethyl)phenyl | OCc1ccc(-c2ccc(C(F)(F)F)cc2)[nH]1 | OCc1[c]cc(-c2ccc(C(F)(F)F)cc2)[nH]1 + [H] | 500 |

| substituent | molecule | product | bond dissociation enthalpy (kJ/mol) |
| --- | --- | --- | --- |
| cyclopropyl | NCC(CC1CC1)[N+](=O)[O-] | [NH2] + [CH2]C(CC1CC1)[N+](=O)[O-] | 362 |
| fluoromethyl | NCC(CCF)[N+](=O)[O-] | [NH2] + [CH2]C(CCF)[N+](=O)[O-] | 364 |
| methylthio | CSCC(CN)[N+](=O)[O-] | [CH2]C(CSC)[N+](=O)[O-] + [NH2] | 366 |
| chloromethyl | NCC(CCCl)[N+](=O)[O-] | [NH2] + [CH2]C(CCCl)[N+](=O)[O-] | 366 |
| 4-pyridyl | NCC(Cc1ccncc1)[N+](=O)[O-] | [NH2] + [CH2]C(Cc1ccncc1)[N+](=O)[O-] | 367 |
| H | CC(CN)[N+](=O)[O-] | [CH2]C(C)[N+](=O)[O-] + [NH2] | 368 |

Deprotonation enthalpy:

| substituent | molecule | product | deprotonation enthalpy (kJ/mol) |
| --- | --- | --- | --- |
| methylsulfonyl | CS(=O)(=O)CC(O)(C#N)S(C)(=O)=O | CS(=O)(=O)[CH-]C(O)(C#N)S(C)(=O)=O | 1401 |
| 4-nitrophenyl | CS(=O)(=O)CC(O)(C#N)c1ccc([N+](=O)[O-])cc1 | CS(=O)(=O)[CH-]C(O)(C#N)c1ccc([N+](=O)[O-])cc1 | 1414 |
| trifluoromethyl | CS(=O)(=O)CC(O)(C#N)C(F)(F)F | CS(=O)(=O)[CH-]C(O)(C#N)C(F)(F)F | 1417 |
| 4-chlorophenyl | CS(=O)(=O)CC(O)(C#N)c1ccc(Cl)cc1 | CS(=O)(=O)[CH-]C(O)(C#N)c1ccc(Cl)cc1 | 1434 |
| isopropenyl | C=C(C)C(O)(C#N)CS(C)(=O)=O | C=C(C)C(O)(C#N)[CH-]S(C)(=O)=O | 1449 |
| H | CS(=O)(=O)CC(O)C#N | CS(=O)(=O)[CH-]C(O)C#N | 1451 |